Computed bond strengths of O=CC1CCCC(Cc2ccccc2)N1 (isolated molecules, 298.15 K, some bonds left out, machine-learned potential, ±3 kJ/mol)

bond,radicals formed,bond dissociation enthalpy (kJ/mol)
C-C,O=CC1CCC[CH]N1 + [CH2]c1ccccc1,305.7
C-C,[CH]=O + [CH]1CCCC(Cc2ccccc2)N1,316.1
C-H,O=[C]C1CCCC(Cc2ccccc2)N1 + [H],366.7
C-H,O=CC1CCCC([CH]c2ccccc2)N1 + [H],375.3
C-H,O=CC1CCC[C](Cc2ccccc2)N1 + [H],379.0
N-H,O=CC1CCCC(Cc2ccccc2)[N]1 + [H],399.5
C-H,O=CC1C[CH]CC(Cc2ccccc2)N1 + [H],414.9
C-H,O=CC1[CH]CCC(Cc2ccccc2)N1 + [H],418.6
C-H,O=CC1CC[CH]C(Cc2ccccc2)N1 + [H],421.9
C-C,[CH2]C1CCCC(C=O)N1 + [c]1ccccc1,433.9
C-H,O=CC1CCCC(Cc2c[c]ccc2)N1 + [H],467.5
C-H,O=CC1CCCC(Cc2[c]cccc2)N1 + [H],468.8
C-H,O=CC1CCCC(Cc2cc[c]cc2)N1 + [H],472.1